## Effects of one substituent (computed, gas phase, 298.15 K, ±2 kJ/mol)

### Bond dissociation enthalpy

substituent: molecule, product, bond dissociation enthalpy (kJ/mol)
- H: CC(=O)SCS(C)=O, [CH2]C(=O)SCS(C)=O + [H], 408.6
- tert-butyl: CS(=O)CSC(=O)CC(C)(C)C, CS(=O)CSC(=O)[CH]C(C)(C)C + [H], 391.9
- aminomethyl: CS(=O)CSC(=O)CCN, CS(=O)CSC(=O)[CH]CN + [H], 398.9
- phenyl: CS(=O)CSC(=O)Cc1ccccc1, CS(=O)CSC(=O)[CH]c1ccccc1 + [H], 347.7
- amino: CS(=O)CSC(=O)CN, CS(=O)CSC(=O)[CH]N + [H], 325.7
- benzyl: CS(=O)CSC(=O)CCc1ccccc1, CS(=O)CSC(=O)[CH]Cc1ccccc1 + [H], 392.1
- 4-aminophenyl: CS(=O)CSC(=O)Cc1ccc(N)cc1, CS(=O)CSC(=O)[CH]c1ccc(N)cc1 + [H], 335.1
- trifluoromethoxy: CS(=O)CSC(=O)COC(F)(F)F, CS(=O)CSC(=O)[CH]OC(F)(F)F + [H], 387.0
- trimethylsilyl: CS(=O)CSC(=O)C[Si](C)(C)C, CS(=O)CSC(=O)[CH][Si](C)(C)C + [H], 401.8
- cyclobutyl: CS(=O)CSC(=O)CC1CCC1, CS(=O)CSC(=O)[CH]C1CCC1 + [H], 381.3
- methoxycarbonyl: COC(=O)CC(=O)SCS(C)=O, COC(=O)[CH]C(=O)SCS(C)=O + [H], 406.1

substituent: molecule, product, bond dissociation enthalpy (kJ/mol)
- phenoxy: c1ccc(OCOCOCc2cccs2)cc1, [O]COc1ccccc1 + [CH2]OCc1cccs1, 370.0
- tert-butyl: CC(C)(C)COCOCc1cccs1, CC(C)(C)C[O] + [CH2]OCc1cccs1, 373.9
- H: COCOCc1cccs1, C[O] + [CH2]OCc1cccs1, 374.5
- acetoxy: CC(=O)OCOCOCc1cccs1, CC(=O)OC[O] + [CH2]OCc1cccs1, 372.1
- vinyl: C=CCOCOCc1cccs1, C=CC[O] + [CH2]OCc1cccs1, 373.7
- chloromethyl: ClCCOCOCc1cccs1, [O]CCCl + [CH2]OCc1cccs1, 377.1

### Proton affinity

substituent: molecule, product, proton affinity (kJ/mol)
- ethyl: CCC1CC(=O)N(C2CC2)C1, CCC1CC(=[OH+])N(C2CC2)C1, 926.1
- cyano: N#CC1CC(=O)N(C2CC2)C1, N#CC1CC(=[OH+])N(C2CC2)C1, 878.8
- fluoro: O=C1CC(F)CN1C1CC1, [OH+]=C1CC(F)CN1C1CC1, 901.7
- trifluoromethyl: O=C1CC(C(F)(F)F)CN1C1CC1, [OH+]=C1CC(C(F)(F)F)CN1C1CC1, 897.0
- hydroxy: O=C1CC(O)CN1C1CC1, OC1CC(=[OH+])N(C2CC2)C1, 918.5
- cyclopropyl: O=C1CC(C2CC2)CN1C1CC1, [OH+]=C1CC(C2CC2)CN1C1CC1, 927.9
- mercapto: O=C1CC(S)CN1C1CC1, [OH+]=C1CC(S)CN1C1CC1, 910.5
- ethynyl: C#CC1CC(=O)N(C2CC2)C1, C#CC1CC(=[OH+])N(C2CC2)C1, 912.4
- vinyl: C=CC1CC(=O)N(C2CC2)C1, C=CC1CC(=[OH+])N(C2CC2)C1, 920.2
- acetamido: CC(=O)NC1CC(=O)N(C2CC2)C1, CC(=O)NC1CC(=[OH+])N(C2CC2)C1, 943.8
- methylsulfonyl: CS(=O)(=O)C1CC(=O)N(C2CC2)C1, CS(=O)(=O)C1CC(=[OH+])N(C2CC2)C1, 909.8
- carbamoyl: NC(=O)C1CC(=O)N(C2CC2)C1, NC(=O)C1CC(=[OH+])N(C2CC2)C1, 930.6
- isopropyl: CC(C)C1CC(=O)N(C2CC2)C1, CC(C)C1CC(=[OH+])N(C2CC2)C1, 927.1
- formyl: O=CC1CC(=O)N(C2CC2)C1, O=CC1CC(=[OH+])N(C2CC2)C1, 907.3
- hydroxymethyl: O=C1CC(CO)CN1C1CC1, OCC1CC(=[OH+])N(C2CC2)C1, 940.1
- methyl: CC1CC(=O)N(C2CC2)C1, CC1CC(=[OH+])N(C2CC2)C1, 923.4
- aminomethyl: NCC1CC(=O)N(C2CC2)C1, NCC1CC(=[OH+])N(C2CC2)C1, 939.4
- tert-butyl: CC(C)(C)C1CC(=O)N(C2CC2)C1, CC(C)(C)C1CC(=[OH+])N(C2CC2)C1, 931.1
- phenyl: O=C1CC(c2ccccc2)CN1C1CC1, [OH+]=C1CC(c2ccccc2)CN1C1CC1, 925.9
- H: O=C1CCCN1C1CC1, [OH+]=C1CCCN1C1CC1, 918.7
- acetoxy: CC(=O)OC1CC(=O)N(C2CC2)C1, CC(=O)OC1CC(=[OH+])N(C2CC2)C1, 916.4
- amino: NC1CC(=O)N(C2CC2)C1, NC1CC(=[OH+])N(C2CC2)C1, 918.6
- methylthio: CSC1CC(=O)N(C2CC2)C1, CSC1CC(=[OH+])N(C2CC2)C1, 921.3
- chloro: O=C1CC(Cl)CN1C1CC1, [OH+]=C1CC(Cl)CN1C1CC1, 901.9
- carboxy: O=C(O)C1CC(=O)N(C2CC2)C1, O=C(O)C1CC(=[OH+])N(C2CC2)C1, 909.6
- methoxycarbonyl: COC(=O)C1CC(=O)N(C2CC2)C1, COC(=O)C1CC(=[OH+])N(C2CC2)C1, 922.2
- nitro: O=C1CC([N+](=O)[O-])CN1C1CC1, O=[N+]([O-])C1CC(=[OH+])N(C2CC2)C1, 885.8
- methoxy: COC1CC(=O)N(C2CC2)C1, COC1CC(=[OH+])N(C2CC2)C1, 925.3
- benzyl: O=C1CC(Cc2ccccc2)CN1C1CC1, [OH+]=C1CC(Cc2ccccc2)CN1C1CC1, 943.0
- bromo: O=C1CC(Br)CN1C1CC1, [OH+]=C1CC(Br)CN1C1CC1, 902.7
- acetyl: CC(=O)C1CC(=O)N(C2CC2)C1, CC(=O)C1CC(=[OH+])N(C2CC2)C1, 922.0
- dimethylamino: CN(C)C1CC(=O)N(C2CC2)C1, CN(C)C1CC(=[OH+])N(C2CC2)C1, 922.9